## Proton affinities (calculated, isolated molecules, 298.15 K, machine-learned potential, ±2 kJ/mol)

### CC(=O)CC=NCC(C)=O

ion formed	atom	proton affinity (kJ/mol)
CC(=O)CC=[NH+]CC(C)=O	N	962.7
CC(=O)CC=NCC(C)=[OH+]	O	907.5
CC(=O)CN=CCC(C)=[OH+]	O	905.3

### C#CCOC(=O)c1ccccc1

ion formed	atom	proton affinity (kJ/mol)
C#CCOC(=[OH+])c1ccccc1	O	847.4
C#CC[OH+]C(=O)c1ccccc1	O	755.8

### C=C(C=CP(C)C)c1ccc(C)cc1

ion formed	atom	proton affinity (kJ/mol)
C=C(C=C[PH+](C)C)c1ccc(C)cc1	P	978.7

### CN1CCC([N+](=O)[O-])CC1

ion formed	atom	proton affinity (kJ/mol)
C[NH+]1CCC([N+](=O)[O-])CC1	N	934.4

### CC(C)C1CC(=O)N(O)C1

ion formed	atom	proton affinity (kJ/mol)
CC(C)C1CC(=[OH+])N(O)C1	O	891.8

### C1OCC2Cc3nnoc3C2O1

ion formed	atom	proton affinity (kJ/mol)
C1OCC2Cc3[nH+]noc3C2O1	N	831.9
C1OCC2Cc3n[nH+]oc3C2O1	N	808.6

### NC(=O)CCC(=O)O

ion formed	atom	proton affinity (kJ/mol)
NC(=[OH+])CCC(=O)O	O	914.2

### CC(C)(C)C1CC(S)CO1

ion formed	atom	proton affinity (kJ/mol)
CC(C)(C)C1CC(S)C[OH+]1	O	839.2
CC(C)(C)C1CC([SH2+])CO1	S	816.8

### CC(=O)CC(S)C(=O)NCCc1ccccc1

ion formed	atom	proton affinity (kJ/mol)
CC(=O)CC(S)C(=[OH+])NCCc1ccccc1	O	936.7